# Bond strengths (computed, gas phase, 298.15 K, some bonds left out, machine-learned potential, ±0.5 kcal/mol)

## CCCC=CCC(=O)OC

| bond | radicals formed | bond dissociation enthalpy (kcal/mol) |
| --- | --- | --- |
| C-H | CCCC=[C]CC(=O)OC + [H] | 110.0 |
| C-H | CCC[C]=CCC(=O)OC + [H] | 108.3 |
| C-H | [CH2]CCC=CCC(=O)OC + [H] | 101.2 |
| C-C | [CH2]CC + [CH]=CCC(=O)OC | 101.1 |
| C-O | CCCC=CC[C]=O + C[O] | 99.9 |
| C-H | [CH2]OC(=O)CC=CCCC + [H] | 99.4 |
| C-H | C[CH]CC=CCC(=O)OC + [H] | 98.9 |
| C-C | [CH]=CCCC + [CH2]C(=O)OC | 97.0 |
| C-C | [CH3] + [CH2]CC=CCC(=O)OC | 89.8 |
| C-O | CCCC=CCC([O])=O + [CH3] | 87.2 |
| C-H | CC[CH]C=CCC(=O)OC + [H] | 85.5 |
| C-H | CCCC=C[CH]C(=O)OC + [H] | 80.7 |
| C-C | [CH2]C=CCCC + CO[C]=O | 78.7 |
| C-C | [CH2]C + [CH2]C=CCC(=O)OC | 74.4 |

## CCCC=CCC(=O)OO

| bond | radicals formed | bond dissociation enthalpy (kcal/mol) |
| --- | --- | --- |
| C-H | CCCC=[C]CC(=O)OO + [H] | 110.5 |
| C-H | CCC[C]=CCC(=O)OO + [H] | 108.4 |
| C-C | [CH2]CC + [CH]=CCC(=O)OO | 101.6 |
| C-H | [CH2]CCC=CCC(=O)OO + [H] | 101.4 |
| C-H | C[CH]CC=CCC(=O)OO + [H] | 99.1 |
| C-C | [CH]=CCCC + [CH2]C(=O)OO | 97.3 |
| O-H | CCCC=CCC(=O)O[O] + [H] | 97.3 |
| C-C | [CH3] + [CH2]CC=CCC(=O)OO | 90.2 |
| C-H | CC[CH]C=CCC(=O)OO + [H] | 85.3 |
| C-O | CCCC=CC[C]=O + [O]O | 82.4 |
| C-H | CCCC=C[CH]C(=O)OO + [H] | 80.5 |
| C-C | [CH2]C + [CH2]C=CCC(=O)OO | 74.6 |
| O-O | CCCC=CCC([O])=O + [OH] | 45.7 |

## CCCC=CCC(C)(C)C

| bond | radicals formed | bond dissociation enthalpy (kcal/mol) |
| --- | --- | --- |
| C-H | CCC[C]=CCC(C)(C)C + [H] | 108.2 |
| C-H | CCCC=[C]CC(C)(C)C + [H] | 107.7 |
| C-H | [CH2]C(C)(C)CC=CCCC + [H] | 102.2 |
| C-C | [CH]=CCCC + [CH2]C(C)(C)C | 101.5 |
| C-H | [CH2]CCC=CCC(C)(C)C + [H] | 101.2 |
| C-C | [CH2]CC + [CH]=CCC(C)(C)C | 101.0 |
| C-H | C[CH]CC=CCC(C)(C)C + [H] | 98.9 |
| C-C | [CH3] + [CH2]CC=CCC(C)(C)C | 89.8 |
| C-H | CCCC=C[CH]C(C)(C)C + [H] | 88.4 |
| C-C | CCCC=CC[C](C)C + [CH3] | 87.6 |
| C-H | CC[CH]C=CCC(C)(C)C + [H] | 85.3 |
| C-C | [CH2]C + [CH2]C=CCC(C)(C)C | 74.1 |
| C-C | [CH2]C=CCCC + C[C](C)C | 72.3 |

## CCCC=CCC(C)C

| bond | radicals formed | bond dissociation enthalpy (kcal/mol) |
| --- | --- | --- |
| C-H | CCCC=[C]CC(C)C + [H] | 108.2 |
| C-H | CCC[C]=CCC(C)C + [H] | 108.2 |
| C-H | [CH2]C(C)CC=CCCC + [H] | 101.7 |
| C-C | [CH]=CCCC + [CH2]C(C)C | 101.3 |
| C-H | [CH2]CCC=CCC(C)C + [H] | 101.3 |
| C-C | [CH2]CC + [CH]=CCC(C)C | 100.9 |
| C-H | C[CH]CC=CCC(C)C + [H] | 98.9 |
| C-H | CCCC=CC[C](C)C + [H] | 97.3 |
| C-C | [CH3] + [CH2]CC=CCC(C)C | 89.7 |
| C-C | C[CH]CC=CCCC + [CH3] | 89.0 |
| C-H | CCCC=C[CH]C(C)C + [H] | 86.0 |
| C-H | CC[CH]C=CCC(C)C + [H] | 85.5 |
| C-C | [CH2]C + [CH2]C=CCC(C)C | 74.1 |
| C-C | [CH2]C=CCCC + C[CH]C | 73.5 |

## CCCC=CCC(F)(F)F

| bond | radicals formed | bond dissociation enthalpy (kcal/mol) |
| --- | --- | --- |
| C-F | CCCC=CC[C](F)F + [F] | 128.1 |
| C-H | CCCC=[C]CC(F)(F)F + [H] | 110.3 |
| C-H | CCC[C]=CCC(F)(F)F + [H] | 108.4 |
| C-C | [CH]=CCCC + [CH2]C(F)(F)F | 104.4 |
| C-C | [CH2]CC + [CH]=CCC(F)(F)F | 101.9 |
| C-H | [CH2]CCC=CCC(F)(F)F + [H] | 101.4 |
| C-H | C[CH]CC=CCC(F)(F)F + [H] | 99.0 |
| C-C | [CH3] + [CH2]CC=CCC(F)(F)F | 90.0 |
| C-H | CCCC=C[CH]C(F)(F)F + [H] | 89.1 |
| C-C | [CH2]C=CCCC + F[C](F)F | 86.9 |
| C-H | CC[CH]C=CCC(F)(F)F + [H] | 85.3 |
| C-C | [CH2]C + [CH2]C=CCC(F)(F)F | 74.7 |

## CCCC=CCC=O

| bond | radicals formed | bond dissociation enthalpy (kcal/mol) |
| --- | --- | --- |
| C-H | CCCC=[C]CC=O + [H] | 109.1 |
| C-H | CCC[C]=CCC=O + [H] | 108.4 |
| C-H | [CH2]CCC=CCC=O + [H] | 101.5 |
| C-C | [CH2]CC + [CH]=CCC=O | 101.0 |
| C-H | C[CH]CC=CCC=O + [H] | 98.8 |
| C-C | [CH]=CCCC + [CH2]C=O | 93.7 |
| C-C | [CH3] + [CH2]CC=CCC=O | 90.2 |
| C-H | CCCC=CC[C]=O + [H] | 88.9 |
| C-H | CC[CH]C=CCC=O + [H] | 85.4 |
| C-H | CCCC=C[CH]C=O + [H] | 79.2 |
| C-C | [CH2]C + [CH2]C=CCC=O | 74.3 |
| C-C | [CH2]C=CCCC + [CH]=O | 68.5 |

## CCCC=CCC=[N+]=[N-]

| bond | radicals formed | bond dissociation enthalpy (kcal/mol) |
| --- | --- | --- |
| C-H | CCCC=[C]CC=[N+]=[N-] + [H] | 109.0 |
| C-H | CCC[C]=CCC=[N+]=[N-] + [H] | 108.6 |
| C-H | [CH2]CCC=CCC=[N+]=[N-] + [H] | 101.8 |
| C-C | [CH2]CC + [CH]=CCC=[N+]=[N-] | 101.4 |
| C-H | C[CH]CC=CCC=[N+]=[N-] + [H] | 99.2 |
| C-H | CCCC=CC[C]=[N+]=[N-] + [H] | 95.9 |
| C-C | [CH3] + [CH2]CC=CCC=[N+]=[N-] | 89.8 |
| C-H | CC[CH]C=CCC=[N+]=[N-] + [H] | 85.9 |
| C-C | [CH]=CCCC + [CH2]C=[N+]=[N-] | 82.8 |
| C-C | [CH2]C + [CH2]C=CCC=[N+]=[N-] | 74.6 |
| C-H | CCCC=C[CH]C=[N+]=[N-] + [H] | 72.9 |
| C-C | [CH2]C=CCCC + [CH]=[N+]=[N-] | 71.5 |

## CCCC=CCN(C)C

| bond | radicals formed | bond dissociation enthalpy (kcal/mol) |
| --- | --- | --- |
| C-H | CCCC=[C]CN(C)C + [H] | 109.4 |
| C-H | CCC[C]=CCN(C)C + [H] | 108.3 |
| C-H | [CH2]CCC=CCN(C)C + [H] | 101.3 |
| C-C | [CH2]CC + [CH]=CCN(C)C | 101.2 |
| C-H | C[CH]CC=CCN(C)C + [H] | 99.0 |
| C-C | [CH]=CCCC + [CH2]N(C)C | 93.2 |
| C-H | [CH2]N(C)CC=CCCC + [H] | 92.5 |
| C-C | [CH3] + [CH2]CC=CCN(C)C | 89.9 |
| C-H | CC[CH]C=CCN(C)C + [H] | 85.5 |
| C-H | CCCC=C[CH]N(C)C + [H] | 80.7 |
| C-N | CCCC=CC[N]C + [CH3] | 79.6 |
| C-C | [CH2]C + [CH2]C=CCN(C)C | 74.3 |
| C-N | [CH2]C=CCCC + C[N]C | 65.3 |